Reaction thermochemistry (calculated, isolated molecules, 298.15 K, ±0.4 to 0.7 kcal/mol):

| reaction | type | reaction enthalpy (kcal/mol) | ΔG (kcal/mol) | log10 K |
| --- | --- | --- | --- | --- |
| CC(C)C1CCCC1N + methane, C = ethane, CC + CCC1CCCC1N | exchange of groups with methane | 4.2 | 2.3 | -1.7 |
| CC(C)C1CCCC1N + chlorine, ClCl = CC(C)C1CCC(Cl)C1N + hydrogen chloride, Cl | chlorination of a saturated carbon | -32.2 | -31.4 | 23.0 |
| CC(C)C1CCCC1N + chlorine, ClCl = CC(C)(Cl)C1CCCC1N + hydrogen chloride, Cl | chlorination of a saturated carbon | -34.0 | -33.0 | 24.2 |
| CC(C)C1CCCC1N + methane, C = CC1CCCC1N + propane, CCC | exchange of groups with methane | 4.1 | 1.4 | -1.0 |
| C=CCC=COCC=C + 1,3-butadiene, C=CC=C = C=CCOC1CC=CCC1CC=C | Diels-Alder reaction with 1,3-butadiene | -38.3 | -23.5 | 17.2 |
| C=CCC=COCC=C + bromine, BrBr = C=CCOC=CCC(Br)CBr | addition of bromine to the C=C bond | -31.3 | -19.1 | 14.0 |
| C=CCC=COCC=C + chlorine, ClCl = C=CCC=COC(Cl)C=C + hydrogen chloride, Cl | chlorination of a saturated carbon | -31.6 | -30.6 | 22.4 |
| C=CCC=COCC=C + water, O = C=CCOC=CCCCO | addition of water to the C=C bond | -8.9 | 2.6 | -1.9 |
| BCCl + water, O = BCO + hydrogen chloride, Cl | exchange of chlorine for hydroxyl | 8.6 | 8.8 | -6.5 |
| BCCl + chlorine, ClCl = BC(Cl)Cl + hydrogen chloride, Cl | chlorination of a saturated carbon | -26.2 | -25.9 | 19.0 |
| CP(C)CC(F)CC=O + methane, C = CC(F)CP(C)C + acetaldehyde, CC=O | exchange of groups with methane | 1.5 | -1.1 | 0.8 |
| CP(C)CC(F)CC=O + hydrogen, [H][H] = CP(C)CC(F)CCO | hydrogenation of the C=O bond | -17.8 | -9.1 | 6.7 |
| CP(C)CC(F)CC=O + methanol, CO = COC(O)CC(F)CP(C)C | addition of methanol to the carbonyl group | -12.0 | 1.3 | -0.9 |
| CP(C)CC(F)CC=O + chlorine, ClCl = CP(CCl)CC(F)CC=O + hydrogen chloride, Cl | chlorination of a saturated carbon | -27.0 | -26.5 | 19.4 |
| SCC=CCC1CC1 + hydrogen, [H][H] = SCCCCC1CC1 | hydrogenation of the C=C bond | -27.6 | -18.9 | 13.9 |
| SCC=CCC1CC1 + 1,3-butadiene, C=CC=C = SCC1CC=CCC1CC1CC1 | Diels-Alder reaction with 1,3-butadiene | -37.9 | -22.6 | 16.6 |
| SCC=CCC1CC1 + hydrogen bromide, Br = SCCC(Br)CC1CC1 | addition of hydrogen bromide to the C=C bond | -17.6 | -6.3 | 4.6 |
| SCC=CCC1CC1 + bromine, BrBr = SCC(Br)C(Br)CC1CC1 | addition of bromine to the C=C bond | -30.0 | -17.6 | 12.9 |
| O=C(O)c1noc(S)n1 + methanol, CO = COC(=O)c1noc(S)n1 + water, O | esterification with methanol | -5.6 | -4.4 | 3.2 |
| O=C(O)c1noc(S)n1 = Sc1ncno1 + carbon dioxide, O=C=O | loss of carbon dioxide | -11.5 | -22.0 | 16.1 |
| O=C(O)c1noc(S)n1 + methane, C = Cc1noc(S)n1 + formic acid, O=CO | exchange of groups with methane | -1.9 | -4.0 | 2.9 |
| O=C(O)c1noc(S)n1 + methylamine, CN = CNC(=O)c1noc(S)n1 + water, O | condensation of the acid with methylamine | -11.6 | -11.2 | 8.2 |
| OC(O)CCCl = O=C(O)CCCl + hydrogen, [H][H] | loss of hydrogen from the alcohol | 2.5 | -6.8 | 5.0 |
| OC(O)CCCl + chlorine, ClCl = OC(O)CC(Cl)Cl + hydrogen chloride, Cl | chlorination of a saturated carbon | -27.0 | -26.7 | 19.6 |
| OC(O)CCCl + methane, C = CC(O)O + chloroethane, CCCl | exchange of groups with methane | 2.3 | 0.0 | 0.0 |
| OC(O)CCCl + methane, C = CCC(O)O + chloromethane, CCl | exchange of groups with methane | 4.5 | 2.9 | -2.1 |
| CSC1COCS1 + hydrogen peroxide, OO = CS(=O)C1COCS1 + water, O | oxidation of the sulfur atom with hydrogen peroxide | -53.3 | -51.9 | 38.1 |
| CSC1COCS1 + chlorine, ClCl = ClCSC1COCS1 + hydrogen chloride, Cl | chlorination of a saturated carbon | -26.9 | -26.4 | 19.4 |
| CSC1COCS1 + hydrogen peroxide, OO = CSC1COCS1=O + water, O | oxidation of the sulfur atom with hydrogen peroxide | -50.6 | -49.6 | 36.4 |
| CSC1COCS1 + chlorine, ClCl = CSC1COC(Cl)S1 + hydrogen chloride, Cl | chlorination of a saturated carbon | -32.1 | -31.5 | 23.1 |